Bond dissociation enthalpy by substituent, calculated (isolated molecules, 298.15 K, ±0.5 kcal/mol)

substituent	molecule	product	bond dissociation enthalpy (kcal/mol)
ethyl	CCc1cc(NC(C)=O)[nH]n1	CCC1=N[N]C(NC(C)=O)=C1 + [H]	95.8
tert-butyl	CC(=O)Nc1cc(C(C)(C)C)n[nH]1	CC(=O)NC1=CC(C(C)(C)C)=N[N]1 + [H]	95.2
acetyl	CC(=O)Nc1cc(C(C)=O)n[nH]1	CC(=O)NC1=CC(C(C)=O)=N[N]1 + [H]	99.6
methoxycarbonyl	COC(=O)c1cc(NC(C)=O)[nH]n1	COC(=O)C1=N[N]C(NC(C)=O)=C1 + [H]	99.4
amino	CC(=O)Nc1cc(N)n[nH]1	CC(=O)NC1=CC(N)=N[N]1 + [H]	87.4
phenyl	CC(=O)Nc1cc(-c2ccccc2)n[nH]1	CC(=O)NC1=CC(c2ccccc2)=N[N]1 + [H]	93.5
acetoxy	CC(=O)Nc1cc(OC(C)=O)n[nH]1	CC(=O)NC1=CC(OC(C)=O)=N[N]1 + [H]	95.2
methylthio	CSc1cc(NC(C)=O)[nH]n1	CSC1=N[N]C(NC(C)=O)=C1 + [H]	91.6
cyclopropyl	CC(=O)Nc1cc(C2CC2)n[nH]1	CC(=O)NC1=CC(C2CC2)=N[N]1 + [H]	94.9
bromo	CC(=O)Nc1cc(Br)n[nH]1	CC(=O)NC1=CC(Br)=N[N]1 + [H]	96.3
carbamoyl	CC(=O)Nc1cc(C(N)=O)n[nH]1	CC(=O)NC1=CC(C(N)=O)=N[N]1 + [H]	98.8
aminomethyl	CC(=O)Nc1cc(CN)n[nH]1	CC(=O)NC1=CC(CN)=N[N]1 + [H]	96.1

substituent	molecule	product	bond dissociation enthalpy (kcal/mol)
benzyl	COCC#CCCc1ccccc1	COCC#C[CH]Cc1ccccc1 + [H]	89.7
cyano	COCC#CCC#N	COCC#C[CH]C#N + [H]	83.5
fluoro	COCC#CCF	COCC#C[CH]F + [H]	88.8
hydroxy	COCC#CCO	COCC#C[CH]O + [H]	83.1
ethyl	CCCC#CCOC	CC[CH]C#CCOC + [H]	88.7
nitro	COCC#CC[N+](=O)[O-]	COCC#C[CH][N+](=O)[O-] + [H]	87.0
methyl	CCC#CCOC	C[CH]C#CCOC + [H]	88.5
cyclobutyl	COCC#CCC1CCC1	COCC#C[CH]C1CCC1 + [H]	88.2
vinyl	C=CCC#CCOC	C=C[CH]C#CCOC + [H]	78.6
methylthio	COCC#CCSC	COCC#C[CH]SC + [H]	83.6
trimethylsilyl	COCC#CC[Si](C)(C)C	COCC#C[CH][Si](C)(C)C + [H]	88.1
acetoxy	COCC#CCOC(C)=O	COCC#C[CH]OC(C)=O + [H]	87.3

substituent	molecule	product	bond dissociation enthalpy (kcal/mol)
trifluoromethyl	CC(CBr)CC(F)(F)F	[CH2]C(CBr)CC(F)(F)F + [H]	102.3
methyl	CCC(C)CBr	[CH2]C(CC)CBr + [H]	101.8
isopropyl	CC(C)CC(C)CBr	[CH2]C(CBr)CC(C)C + [H]	102.4
dimethylamino	CC(CBr)CN(C)C	[CH2]C(CBr)CN(C)C + [H]	102.1
formyl	CC(CBr)CC=O	[CH2]C(CBr)CC=O + [H]	102.2
nitro	CC(CBr)C[N+](=O)[O-]	[CH2]C(CBr)C[N+](=O)[O-] + [H]	102.6
bromo	CC(CBr)CBr	[CH2]C(CBr)CBr + [H]	102.1
fluoro	CC(CF)CBr	[CH2]C(CF)CBr + [H]	102.3
acetyl	CC(=O)CC(C)CBr	[CH2]C(CBr)CC(C)=O + [H]	102.2
phenyl	CC(CBr)Cc1ccccc1	[CH2]C(CBr)Cc1ccccc1 + [H]	102.2
amino	CC(CN)CBr	[CH2]C(CN)CBr + [H]	102.3
tert-butyl	CC(CBr)CC(C)(C)C	[CH2]C(CBr)CC(C)(C)C + [H]	101.0